Computed conformers of C[Si](C)(C)[C@H](Cl)CCS (gas phase, atoms numbered as in the SMILES, hydrogens last, from a machine-learned potential, ±0.004 eV)

conformer,shape,ΔE (eV)
1,C1-Si2-C5-Cl6 64°; Si2-C5-C7-C8 179°; C5-C7-C8-S9 58°; C7-C8-S9-H24 -80°,0.000
2,C1-Si2-C5-Cl6 62°; Si2-C5-C7-C8 -176°; C5-C7-C8-S9 -180°; C7-C8-S9-H24 -63°,0.039
3,C1-Si2-C5-Cl6 64°; Si2-C5-C7-C8 -175°; C5-C7-C8-S9 66°; C7-C8-S9-H24 -169°,0.058
4,C1-Si2-C5-Cl6 -59°; Si2-C5-C7-C8 -175°; C5-C7-C8-S9 177°; C7-C8-S9-H24 176°,0.072
5,C1-Si2-C5-Cl6 -71°; Si2-C5-C7-C8 57°; C5-C7-C8-S9 178°; C7-C8-S9-H24 -64°,0.086